Computed bonds broken and formed (gas phase, 298.15 K, bond dissociation enthalpies in kJ/mol, machine-learned potential, ±2 kJ/mol)

CCC(C)CCC=O + chloromethane, CCl -> CC(C)CCC=O + chloroethane, CCCl
Broken: C-C in CCC(C)CCC=O 361, C-Cl in chloromethane, CCl 350
Formed: C-C in CC(C)CCC=O 368, C-Cl in chloroethane, CCCl 354
ΔH = 711 - 722 = -11 kJ/mol

CCCC(=O)C(C)C + hydrogen chloride, Cl -> CCCCl + CC(C)C=O
Broken: C-C in CCCC(=O)C(C)C 349, Cl-H in hydrogen chloride, Cl 431
Formed: C-Cl in CCCCl 356, C-H in CC(C)C=O 373
ΔH = 780 - 729 = 51 kJ/mol

NC(=O)c1cc[nH]c1 + hydrogen chloride, Cl -> NC(=O)Cl + pyrrole, c1cc[nH]c1
Broken: C-C in NC(=O)c1cc[nH]c1 457, Cl-H in hydrogen chloride, Cl 431
Formed: C-Cl in NC(=O)Cl 353, C-H in pyrrole, c1cc[nH]c1 499
ΔH = 888 - 852 = 36 kJ/mol

CC(C)CCN=O + chloromethane, CCl -> methane, C + CC(C)CC(Cl)N=O
Broken: H-C in CC(C)CCN=O 290, C-Cl in chloromethane, CCl 350
Formed: H-C in methane, C 438, C-Cl in CC(C)CC(Cl)N=O 221
ΔH = 640 - 659 = -19 kJ/mol

hexane, CCCCCC + hydrogen, [H][H] -> 2 propane, CCC
Broken: C-C in hexane, CCCCCC 371, H-H in hydrogen, [H][H] 435
Formed: C-H in propane, CCC 424, C-H in propane, CCC 424
ΔH = 806 - 848 = -42 kJ/mol

C[Si](C)(C)CCC#N + hydrogen sulfide, S -> C[Si](C)(C)CS + acetonitrile, CC#N
Broken: C-C in C[Si](C)(C)CCC#N 337, S-H in hydrogen sulfide, S 380
Formed: C-S in C[Si](C)(C)CS 305, C-H in acetonitrile, CC#N 403
ΔH = 717 - 708 = 9 kJ/mol